Reaction thermochemistry, calculated (isolated molecules, 298.15 K, from a machine-learned potential, ±5 kJ/mol):

reaction	ΔH (kJ/mol)
CC(=O)Nc1ccc(Cl)c(C(=O)Oc2cccc(Br)c2)c1 + Cl (hydrogen chloride) ⇌ CC(=O)Nc1cccc(C(=O)Oc2cccc(Br)c2)c1 + ClCl (chlorine)	98.8